**Computed conformers (isolated molecules, atoms numbered as in the SMILES, hydrogens last, ±0.004 eV)**

**O=C(CO)OC(=O)CF**

conformer	shape	relative energy (eV)
1	O1-C2-C3-O4 -7°; C2-C3-O4-H12 12°; O1-C2-O5-C6 -16°; C2-O5-C6-O7 132°; O5-C6-C8-F9 -18°; hydrogen bond O4-H···O1 2.15 Å	0.000
2	O1-C2-C3-O4 -1°; C2-C3-O4-H12 1°; O1-C2-O5-C6 -179°; C2-O5-C6-O7 0°; O5-C6-C8-F9 -179°; hydrogen bond O4-H···O1 2.06 Å	0.039
3	O1-C2-C3-O4 6°; C2-C3-O4-H12 -10°; O1-C2-O5-C6 29°; C2-O5-C6-O7 30°; O5-C6-C8-F9 -173°; hydrogen bond O4-H···O1 2.15 Å	0.041
4	O1-C2-C3-O4 162°; C2-C3-O4-H12 87°; O1-C2-O5-C6 134°; C2-O5-C6-O7 -9°; O5-C6-C8-F9 178°; hydrogen bond O4-H···O7 2.18 Å	0.046
5	O1-C2-C3-O4 1°; C2-C3-O4-H12 -3°; O1-C2-O5-C6 -5°; C2-O5-C6-O7 165°; O5-C6-C8-F9 -166°; hydrogen bond O4-H···O1 2.12 Å	0.050

**O=C(O[C@@H]1CC[C@@H]2CCN[C@@H]3SC[C@@]231)c1ccn[nH]1**

conformer	shape	relative energy (eV)
1	O1-C2-O3-C4 15°; C2-O3-C4-C5 -96°; O1-C2-C15-C16 13°; C6 on C7 equatorial; S12 on C11 equatorial; C13 on C14 equatorial; C4 on C14 axial; hydrogen bond N19-H···N10 2.03 Å	0.000
2	O1-C2-O3-C4 20°; C2-O3-C4-C5 -123°; O1-C2-C15-C16 16°; hydrogen bond N19-H···N10 2.00 Å	0.025
3	O1-C2-O3-C4 2°; C2-O3-C4-C5 -83°; O1-C2-C15-C16 -179°	0.127

**O=C(O[C@@H]1CC[C@@H]2CCN[C@@H]3SC[C@]231)c1ccn[nH]1**

conformer	shape	relative energy (eV)
1	O1-C2-O3-C4 4°; C2-O3-C4-C5 -157°; O1-C2-C15-C16 179°	0.000
2	O1-C2-O3-C4 7°; C2-O3-C4-C5 -78°; O1-C2-C15-C16 8°	0.025
3	O1-C2-O3-C4 2°; C2-O3-C4-C5 -75°; O1-C2-C15-C16 -177°	0.033
4	O1-C2-O3-C4 4°; C2-O3-C4-C5 -155°; O1-C2-C15-C16 0°	0.043

**O=C(O[C@@H]1CC[C@@H]2CCN[C@H]3SC[C@]213)c1ccn[nH]1**

conformer	shape	relative energy (eV)
1	O1-C2-O3-C4 5°; C2-O3-C4-C5 -161°; O1-C2-C15-C16 180°	0.000
2	O1-C2-O3-C4 2°; C2-O3-C4-C5 -153°; O1-C2-C15-C16 -178°	0.107
3	O1-C2-O3-C4 1°; C2-O3-C4-C5 -80°; O1-C2-C15-C16 -178°	0.132
4	O1-C2-O3-C4 2°; C2-O3-C4-C5 -80°; O1-C2-C15-C16 3°	0.169
5	O1-C2-O3-C4 3°; C2-O3-C4-C5 -151°; O1-C2-C15-C16 180°	0.181

**C#CCC(=O)OC(=O)CC#C**

conformer	shape	relative energy (eV)
1	C2-C3-C4-O5 3°; C3-C4-O6-C7 -162°; C4-O6-C7-O8 -141°; O6-C7-C9-C10 35°	0.000
2	C2-C3-C4-O5 -133°; C3-C4-O6-C7 -169°; C4-O6-C7-O8 -138°; O6-C7-C9-C10 33°	0.021
3	C2-C3-C4-O5 143°; C3-C4-O6-C7 -47°; C4-O6-C7-O8 -16°; O6-C7-C9-C10 47°	0.033
4	C2-C3-C4-O5 -14°; C3-C4-O6-C7 50°; C4-O6-C7-O8 12°; O6-C7-C9-C10 70°	0.073

**O=CC[C@@H](C[N+](=O)[O-])c1ccccc1**

conformer	shape	relative energy (eV)
1	O1-C2-C3-C4 3°; C2-C3-C4-C5 64°; C3-C4-C5-N6 69°; C4-C5-N6-O7 110°; C3-C4-C9-C10 132°	0.000
2	O1-C2-C3-C4 -1°; C2-C3-C4-C5 68°; C3-C4-C5-N6 180°; C4-C5-N6-O7 -131°; C3-C4-C9-C10 124°	0.021
3	O1-C2-C3-C4 -11°; C2-C3-C4-C5 159°; C3-C4-C5-N6 67°; C4-C5-N6-O7 113°; C3-C4-C9-C10 -55°	0.059
4	O1-C2-C3-C4 -103°; C2-C3-C4-C5 69°; C3-C4-C5-N6 -175°; C4-C5-N6-O7 54°; C3-C4-C9-C10 -52°	0.070
5	O1-C2-C3-C4 139°; C2-C3-C4-C5 -180°; C3-C4-C5-N6 -175°; C4-C5-N6-O7 55°; C3-C4-C9-C10 135°	0.073